Calculated isomers (gas phase, 298.15 K):

**C17H28S (±0.012 eV)**

isomer: enthalpy above the lowest of these (eV)
C1C[C@H]2CC[C@@H](SC[C@H]3CC[C@@H]4CC[C@H]43)C[C@@H]2C1: 0.905
C1C[C@H]2CC[C@@H](SC[C@H]3CC[C@H]4CC[C@H]43)C[C@@H]2C1: 0.021
C1C[C@H]2CC[C@H](SC[C@H]3CC[C@@H]4CC[C@@H]43)C[C@H]2C1: 0.085
C1C[C@H]2CC[C@H](SC[C@H]3CC[C@H]4CC[C@H]43)C[C@H]2C1: 0.000

**C14H13NS (±0.011 eV)**

C(=C\Cc1ccccc1)/C=N/c1cccs1: 0.000
C(=C/Cc1ccccc1)/C=N/c1cccs1: 0.034
C(=C/Cc1ccccc1)/C=N\c1cccs1: 0.207
C(/C=C/Cc1ccccc1)=N/c1cccs1: 0.097

**C12H9NO2 (±0.011 eV)**

C#C/C=C/C=C/c1ccc([N+](=O)[O-])cc1: 0.020
C#C/C=C/C=C\c1ccc([N+](=O)[O-])cc1: 0.128
C#C/C=C\C=C/c1ccc([N+](=O)[O-])cc1: 0.122
C#C/C=C\C=C\c1ccc([N+](=O)[O-])cc1: 0.000

**C8H10BrNO3S (±0.03 eV)**

O=S(=O)(NCCO)c1cccc(Br)c1: 0.034
O=S(=O)(NCBr)c1cccc(CO)c1: 0.000
COc1cccc(S(=O)(=O)NCBr)c1: 0.232
COCNS(=O)(=O)c1cccc(Br)c1: 0.367

**C10H17N3O3S (±0.012 eV)**

CCOc1nocc1S[C@H]1[C@@H](C)CO[C@H]1NN: 0.111
CCOc1nocc1S[C@H]1[C@H](C)CO[C@H]1NN: 0.033
CCOc1nocc1S[C@H]1[C@@H](C)CO[C@@H]1NN: 0.057
CCOc1nocc1S[C@@H]1[C@@H](C)CO[C@H]1NN: 0.000

**C12H17NO2 (±0.03 eV)**

COc1cccc(C(=O)NCC(C)C)c1: 0.000
Nc1ccc(C(O)(O)CC2CCC2)cc1: 0.565
C=CCC[C@](O)(OC)c1ccc(N)cc1: 0.858
COC[C@H](CC=O)Cc1ccc(N)cc1: 0.811